Geometry (calculated, isolated molecules, Å, at the energy minimum):

N#CCCC(=O)N=[N+]=[N-], C4H4N4O

Rotational constants (GHz): 8.491, 0.637, 0.597

13
C4H4N4O
C 1.269 -0.456 0.732
C -0.932 -0.216 -0.412
C 2.481 0.236 1.166
N -1.835 0.676 -1.045
N 3.430 0.804 1.501
H 0.015 1.319 0.698
H 1.546 -1.267 0.060
C 0.309 0.503 0.038
N -2.874 0.089 -1.431
N -3.834 -0.348 -1.811
H 0.772 0.966 -0.833
H 0.791 -0.912 1.597
O -1.139 -1.394 -0.260

N#Cc1ccc(CC(=O)N=[N+]=[N-])cc1, C9H6N4O

Rotational constants (GHz): 1.608, 0.321, 0.307

20
C9H6N4O
H -2.453 1.298 1.600
H 0.229 -2.012 -0.910
N 3.425 2.100 -2.797
N -5.060 -0.222 -0.133
C 1.775 -0.443 0.691
H 2.044 -0.304 1.735
O 2.646 1.779 0.370
C -0.358 -1.291 -0.358
C -1.861 0.577 1.055
C -0.486 0.521 1.221
C -3.911 -0.260 0.005
N 3.027 1.298 -2.122
H 0.004 1.211 1.895
H -2.226 -1.927 -1.210
C -2.487 -0.310 0.177
C -1.734 -1.245 -0.532
H 2.177 -1.387 0.330
C 0.276 -0.415 0.520
C 2.389 0.694 -0.088
N 2.582 0.337 -1.450